Isomers (computed, gas phase, 298.15 K)

C7H10O3 (±0.2 kcal/mol)

isomer,ΔH relative to the lowest isomer listed (kcal/mol)
C=C[C@@H]1C(=O)OC[C@H]1CO,0.0
C=C[C@@H]1C(=O)OC[C@@H]1CO,1.2

C16H26N2OS (±0.3 kcal/mol)

isomer,ΔH relative to the lowest isomer listed (kcal/mol)
CN(c1ccon1)[C@@H]1CCCC[C@H]1SC1CCCCC1,0.0
CN(c1ccon1)[C@@H]1CCCC[C@@H]1SC1CCCCC1,7.5

C6H5N7O2 (±0.7 kcal/mol)

isomer,ΔH relative to the lowest isomer listed (kcal/mol)
C=Cc1nnoc1NC(=O)n1ncnn1,0.0
O=[N+]([O-])c1nnn(Cc2ncccn2)n1,26.2

C12H14F3N (±0.7 kcal/mol)

isomer,ΔH relative to the lowest isomer listed (kcal/mol)
FC(F)(F)N1CC[C@@H](Cc2ccccc2)C1,0.0
CC(C)[C@@H]1N[C@@H]1c1ccc(C(F)(F)F)cc1,18.1